**Conformers, calculated (gas phase, atoms numbered as in the SMILES, hydrogens last, machine-learned potential, ±0.004 eV)**

CC(=O)N/C=C/OC(C)=O

conformer	shape	ΔE (eV)
1	C1-C2-N4-C5 -178°; C2-N4-C5-C6 180°; C5-C6-O7-C8 180°; C6-O7-C8-C9 180°	0.000
2	C1-C2-N4-C5 180°; C2-N4-C5-C6 0°; C5-C6-O7-C8 -176°; C6-O7-C8-C9 -180°	0.056
3	C1-C2-N4-C5 0°; C2-N4-C5-C6 180°; C5-C6-O7-C8 180°; C6-O7-C8-C9 -180°	0.078
4	C1-C2-N4-C5 -177°; C2-N4-C5-C6 -1°; C5-C6-O7-C8 -1°; C6-O7-C8-C9 179°	0.145
5	C1-C2-N4-C5 0°; C2-N4-C5-C6 180°; C5-C6-O7-C8 -1°; C6-O7-C8-C9 -180°	0.168

CC(=O)N/C=C\OC(F)(F)F

conformer	shape	ΔE (eV)
1	C1-C2-N4-C5 -179°; C2-N4-C5-C6 180°; C5-C6-O7-C8 147°; C6-O7-C8-F9 -61°	0.000
2	C1-C2-N4-C5 179°; C2-N4-C5-C6 -179°; C5-C6-O7-C8 -180°; C6-O7-C8-F9 -60°	0.004
3	C1-C2-N4-C5 0°; C2-N4-C5-C6 179°; C5-C6-O7-C8 -149°; C6-O7-C8-F9 -60°	0.101
4	C1-C2-N4-C5 0°; C2-N4-C5-C6 180°; C5-C6-O7-C8 179°; C6-O7-C8-F9 60°	0.105

CC(=O)N/C=C/Oc1ccccc1

conformer	shape	ΔE (eV)
1	C1-C2-N4-C5 -176°; C2-N4-C5-C6 -9°; C5-C6-O7-C8 -146°; C6-O7-C8-C9 -163°	0.000
2	C1-C2-N4-C5 -179°; C2-N4-C5-C6 -177°; C5-C6-O7-C8 -138°; C6-O7-C8-C9 22°	0.009
3	C1-C2-N4-C5 -179°; C2-N4-C5-C6 178°; C5-C6-O7-C8 138°; C6-O7-C8-C9 161°	0.009
4	C1-C2-N4-C5 0°; C2-N4-C5-C6 178°; C5-C6-O7-C8 -136°; C6-O7-C8-C9 20°	0.066
5	C1-C2-N4-C5 -180°; C2-N4-C5-C6 176°; C5-C6-O7-C8 3°; C6-O7-C8-C9 79°	0.067

CC(=O)N/C=C/S

conformer	shape	ΔE (eV)
1	C1-C2-N4-C5 -178°; C2-N4-C5-C6 180°; C5-C6-S7-H14 -1°	0.000
2	C1-C2-N4-C5 -1°; C2-N4-C5-C6 -178°; C5-C6-S7-H14 -119°	0.007
3	C1-C2-N4-C5 -180°; C2-N4-C5-C6 2°; C5-C6-S7-H14 133°	0.010
4	C1-C2-N4-C5 -178°; C2-N4-C5-C6 179°; C5-C6-S7-H14 -179°	0.025
5	C1-C2-N4-C5 0°; C2-N4-C5-C6 -179°; C5-C6-S7-H14 1°	0.081

CC(=O)N/C=C/[S@](C)=O

conformer	shape	ΔE (eV)
1	C1-C2-N4-C5 -178°; C2-N4-C5-C6 1°; C5-C6-S7-C8 118°	0.000
2	C1-C2-N4-C5 179°; C2-N4-C5-C6 -179°; C5-C6-S7-C8 -126°	0.056
3	C1-C2-N4-C5 -178°; C2-N4-C5-C6 180°; C5-C6-S7-C8 117°	0.065
4	C1-C2-N4-C5 -179°; C2-N4-C5-C6 -4°; C5-C6-S7-C8 -129°	0.110

CC(=O)N/C=C/[Si](C)(C)C

conformer	shape	ΔE (eV)
1	C1-C2-N4-C5 -178°; C2-N4-C5-C6 -180°; C5-C6-Si7-C8 -121°	0.000
2	C1-C2-N4-C5 0°; C2-N4-C5-C6 -179°; C5-C6-Si7-C8 122°	0.045
3	C1-C2-N4-C5 178°; C2-N4-C5-C6 -179°; C5-C6-Si7-C8 179°	0.056
4	C1-C2-N4-C5 0°; C2-N4-C5-C6 180°; C5-C6-Si7-C8 -180°	0.107
5	C1-C2-N4-C5 177°; C2-N4-C5-C6 1°; C5-C6-Si7-C8 -179°	0.178